## Bond lengths and angles (calculated, gas phase, atoms numbered as in the SMILES, hydrogens last)

### COC(=O)c1nc(SC)co1

bond     length (Å)
C1-O2    1.434
O2-C3    1.330
C3=O4    1.203
C3-C5    1.483
C5:N6    1.294
N6:C7    1.388
C7-S8    1.742
S8-C9    1.805
C7:C10   1.358
C10:O11  1.359
O11:C5   1.348
C1-H12   1.087
C1-H13   1.086
C1-H14   1.083
C9-H15   1.087
C9-H16   1.086
C9-H17   1.086
C10-H18  1.073

angle       value (degrees)
C1-O2-C3    113.9
O2-C3-O4    125.6
O2-C3-C5    111.1
O4-C3-C5    123.3
C3-C5-N6    128.8
C3-C5-O11   116.3
N6-C5-O11   115.0
C5-N6-C7    104.0
N6-C7-S8    123.5
N6-C7-C10   108.6
S8-C7-C10   127.9
C7-S8-C9    98.9
C7-C10-O11  108.4
C10-O11-C5  104.0

### CN[C@@H]1C[C@@H]2CCCCSC[C@@H]2C[C@@H]1Br

bond      length (Å)
C1-N2     1.455
N2-C3     1.449
C3-C4     1.520
C4-C5     1.529
C5-C6     1.541
C6-C7     1.533
C7-C8     1.525
C8-C9     1.520
C9-S10    1.818
S10-C11   1.815
C11-C12   1.533
C12-C13   1.538
C13-C14   1.521
C14-Br15  1.971
C14-C3    1.533
C12-C5    1.541
C1-H16    1.088
C1-H17    1.090
C1-H18    1.096
N2-H19    1.013
C3-H20    1.099
C4-H21    1.091
C4-H22    1.093
C5-H23    1.098
C6-H24    1.089
C6-H25    1.093
C7-H26    1.093
C7-H27    1.094
C8-H28    1.090
C8-H29    1.094
C9-H30    1.090
C9-H31    1.091
C11-H32   1.086
C11-H33   1.090
C12-H34   1.095
C13-H35   1.091
C13-H36   1.096
C14-H37   1.087

angle        value (degrees)
C1-N2-C3     114.4
N2-C3-C4     110.2
N2-C3-C14    116.3
C4-C3-C14    110.9
C3-C4-C5     111.7
C4-C5-C6     113.5
C4-C5-C12    112.5
C6-C5-C12    116.0
C5-C6-C7     118.8
C6-C7-C8     119.8
C7-C8-C9     117.2
C8-C9-S10    116.8
C9-S10-C11   103.1
S10-C11-C12  113.7